Bond strengths of CC(=O)ONCS(C)(=O)=O (computed, isolated molecules, 298.15 K, machine-learned potential, ±0.02 eV)

bond	radicals formed	bond dissociation enthalpy (eV)
N-O	CC([O])=O + CS(=O)(=O)C[NH]	2.458
C-S	[CH2]NOC(C)=O + C[S](=O)=O	2.910
C-O	acetyl radical, C[C]=O + CS(=O)(=O)CN[O]	3.016
C-S	CC(=O)ONC[S](=O)=O + methyl radical, [CH3]	3.083
C-N	CC(=O)O[NH] + [CH2]S(C)(=O)=O	3.345
N-H	CC(=O)O[N]CS(C)(=O)=O + hydrogen atom, [H]	3.891
C-C	methyl radical, [CH3] + CS(=O)(=O)CNO[C]=O	4.148
C-H	CC(=O)ON[CH]S(C)(=O)=O + hydrogen atom, [H]	4.161
C-H	[CH2]C(=O)ONCS(C)(=O)=O + hydrogen atom, [H]	4.316
C-H	[CH2]S(=O)(=O)CNOC(C)=O + hydrogen atom, [H]	4.531